Heats of reaction, calculated (gas phase, 298.15 K, from a machine-learned potential, ±3 kJ/mol)

reaction: heat of reaction (kJ/mol); Gibbs energy of reaction (kJ/mol)
C#CNC(C)C(=O)O + CN ⇌ C#CNC(C)C(=O)NC + O: -33.8; -31.6
C#CNC(C)C(=O)O + CO ⇌ C#CNC(C)C(=O)OC + O: -21.3; -16.2
C#CNC(C)C(=O)O + ClCl ⇌ C#CNC(CCl)C(=O)O + Cl: -113.2; -110.7
C#CNC(C)C(=O)O + ClCl ⇌ C#CNC(C)(Cl)C(=O)O + Cl: -126.6; -122.3
O=CCC(=O)CC1CC1 + ClCl ⇌ O=CCC(=O)CC1CC1Cl + Cl: -117.9; -115.5
O=CCC(=O)CC1CC1 + O ⇌ O=CCC(O)(O)CC1CC1: -35.4; 16.6
O=CCC(=O)CC1CC1 + [H][H] ⇌ CC(C)CC(=O)CC=O: -158.5; -124.4
O=CCC(=O)CC1CC1 + C#N ⇌ N#CC(O)(CC=O)CC1CC1: -55.8; -4.6
C=Cc1ncccn1 + C ⇌ C=C + Cc1ncccn1: 26.9; 19.9
C=Cc1ncccn1 + Br ⇌ BrCCc1ncccn1: -64.0; -19.6
C=Cc1ncccn1 + O[N+](=O)[O-] ⇌ C=Cc1nccc([N+](=O)[O-])n1 + O: -114.0; -108.6
C=Cc1ncccn1 + ClCl ⇌ C=Cc1nccc(Cl)n1 + Cl: -129.9; -127.9
CC(=O)c1coc(F)n1 + ClCl ⇌ CC(=O)c1nc(F)oc1Cl + Cl: -99.3; -97.0
CC(=O)c1coc(F)n1 + CO ⇌ COC(C)(O)c1coc(F)n1: -32.2; 23.4
CC(=O)c1coc(F)n1 + C ⇌ CC + O=Cc1coc(F)n1: 45.8; 43.8
CC(=O)c1coc(F)n1 + NO ⇌ CC(=NO)c1coc(F)n1 + O: -51.4; -42.4